# Conformers, computed (isolated molecules, atoms numbered as in the SMILES, hydrogens last, ±0.004 eV)

## CC(=O)[C@H](O)C(F)(F)F

conformer,shape,energy above the lowest (eV)
1,C1-C2-C4-O5 -179°; C2-C4-O5-H14 -3°; C2-C4-C6-F7 173°; hydrogen bond O5-H···O3 1.95 Å,0.000
2,C1-C2-C4-O5 21°; C2-C4-O5-H14 179°; C2-C4-C6-F7 174°,0.143
3,C1-C2-C4-O5 29°; C2-C4-O5-H14 -73°; C2-C4-C6-F7 68°,0.201
4,C1-C2-C4-O5 58°; C2-C4-O5-H14 88°; C2-C4-C6-F7 -50°,0.229

## NC(=O)N1C[C@]2(NO)C[C@H](C(=O)O)[C@H](S)[C@H]2S1

conformer,shape,energy above the lowest (eV)
1,H18-N1-C2-O3 156°; N1-C2-N4-C5 165°; C5-C6-N7-O8 -60°; C6-N7-O8-H23 -128°; C9-C10-C11-O12 -51°,0.000
2,H18-N1-C2-O3 14°; N1-C2-N4-C5 166°; C5-C6-N7-O8 -60°; C6-N7-O8-H23 -127°; C9-C10-C11-O12 -30°,0.046
3,H18-N1-C2-O3 14°; N1-C2-N4-C5 166°; C5-C6-N7-O8 178°; C6-N7-O8-H23 129°; C9-C10-C11-O12 -50°,0.054
4,H18-N1-C2-O3 16°; N1-C2-N4-C5 -9°; C5-C6-N7-O8 -59°; C6-N7-O8-H23 -128°; C9-C10-C11-O12 -31°,0.134

## NC(=O)N1C[C@]2(NO)C[C@H](C(=O)O)[C@@H](S)[C@H]2S1

conformer,shape,energy above the lowest (eV)
1,H18-N1-C2-O3 157°; N1-C2-N4-C5 166°; C5-C6-N7-O8 -61°; C6-N7-O8-H23 -127°; C9-C10-C11-O12 -102°,0.000
2,H18-N1-C2-O3 14°; N1-C2-N4-C5 166°; C5-C6-N7-O8 -60°; C6-N7-O8-H23 -128°; C9-C10-C11-O12 -109°,0.048
3,H18-N1-C2-O3 14°; N1-C2-N4-C5 166°; C5-C6-N7-O8 -62°; C6-N7-O8-H23 -129°; C9-C10-C11-O12 -13°,0.095
4,H18-N1-C2-O3 -150°; N1-C2-N4-C5 18°; C5-C6-N7-O8 -60°; C6-N7-O8-H23 -128°; C9-C10-C11-O12 -102°,0.096
5,H18-N1-C2-O3 17°; N1-C2-N4-C5 -6°; C5-C6-N7-O8 -59°; C6-N7-O8-H23 -129°; C9-C10-C11-O12 -112°,0.166

## O=C(CCCl)CB(O)O

conformer,shape,energy above the lowest (eV)
1,O1-C2-C3-C4 -14°; C2-C3-C4-Cl5 -73°; O1-C2-C6-B7 43°; C2-C6-B7-O8 -28°; C6-B7-O8-H16 3°; hydrogen bond O8-H···O1 1.95 Å,0.000
2,O1-C2-C3-C4 -51°; C2-C3-C4-Cl5 -67°; O1-C2-C6-B7 -9°; C2-C6-B7-O8 -174°; C6-B7-O8-H16 0°; hydrogen bond O9-H···O1 1.89 Å,0.145
3,O1-C2-C3-C4 -58°; C2-C3-C4-Cl5 -67°; O1-C2-C6-B7 -101°; C2-C6-B7-O8 -87°; C6-B7-O8-H16 178°,0.164
4,O1-C2-C3-C4 -108°; C2-C3-C4-Cl5 -177°; O1-C2-C6-B7 -43°; C2-C6-B7-O8 27°; C6-B7-O8-H16 -2°; hydrogen bond O8-H···O1 1.95 Å,0.199
5,O1-C2-C3-C4 4°; C2-C3-C4-Cl5 -179°; O1-C2-C6-B7 -94°; C2-C6-B7-O8 -17°; C6-B7-O8-H16 -180°,0.240

## CO[C@H]1[C@H](CO)[C@]2(C(C)(C)C[Si](C)(C)C)C[C@H](C(F)F)C[C@@H]12

conformer,shape,energy above the lowest (eV)
1,C1-O2-C3-C4 78°; C3-C4-C5-O6 71°; C4-C5-O6-H30 -177°; C4-C7-C8-C9 174°; C7-C8-C11-Si12 163°,0.000
2,C1-O2-C3-C4 78°; C3-C4-C5-O6 68°; C4-C5-O6-H30 65°; C4-C7-C8-C9 51°; C7-C8-C11-Si12 -163°,0.029
3,C1-O2-C3-C4 -172°; C3-C4-C5-O6 -50°; C4-C5-O6-H30 175°; C4-C7-C8-C9 175°; C7-C8-C11-Si12 163°,0.036
4,C1-O2-C3-C4 76°; C3-C4-C5-O6 -177°; C4-C5-O6-H30 61°; C4-C7-C8-C9 51°; C7-C8-C11-Si12 -74°,0.057
5,C1-O2-C3-C4 78°; C3-C4-C5-O6 68°; C4-C5-O6-H30 66°; C4-C7-C8-C9 -69°; C7-C8-C11-Si12 162°,0.085

## CO[C@H]1[C@H](CO)[C@]2(C(C)(C)C[Si](C)(C)C)C[C@@H](C(F)F)C[C@H]12

conformer,shape,energy above the lowest (eV)
1,C1-O2-C3-C4 -177°; C3-C4-C5-O6 -44°; C4-C5-O6-H30 170°; C4-C7-C8-C9 39°; C7-C8-C11-Si12 161°,0.000
2,C1-O2-C3-C4 -178°; C3-C4-C5-O6 -41°; C4-C5-O6-H30 179°; C4-C7-C8-C9 -79°; C7-C8-C11-Si12 160°,0.006
3,C1-O2-C3-C4 -177°; C3-C4-C5-O6 71°; C4-C5-O6-H30 -36°; C4-C7-C8-C9 44°; C7-C8-C11-Si12 168°,0.007
4,C1-O2-C3-C4 -177°; C3-C4-C5-O6 72°; C4-C5-O6-H30 -38°; C4-C7-C8-C9 45°; C7-C8-C11-Si12 -166°,0.010
5,C1-O2-C3-C4 -178°; C3-C4-C5-O6 177°; C4-C5-O6-H30 61°; C4-C7-C8-C9 -67°; C7-C8-C11-Si12 -159°,0.021